**Computed geometry (gas phase, Å, at the energy minimum)**

C/C(=N/O)c1ccncc1, C7H8N2O:

Rotational constants (GHz): 2.514, 1.016, 0.780

18
C/C(=N/O)c1ccncc1 C7H8N2O
C 0.099 -0.088 -0.060
N 1.349 -2.391 -1.092
C -0.618 -1.049 -0.772
N -0.164 2.293 0.534
H -2.685 0.603 0.332
C 2.026 -1.475 -0.393
H 3.079 -1.674 -0.247
H -1.949 0.106 1.850
O 1.096 2.436 -0.062
C 1.461 -0.321 0.132
H -1.677 -0.938 -0.950
C 0.047 -2.163 -1.270
H -2.301 1.824 1.551
H 2.069 0.380 0.680
C -1.967 0.895 1.098
C -0.604 1.089 0.506
H -0.495 -2.910 -1.835
H 1.233 3.384 -0.003

C=C[C@@H]1CNCCC[C@@H]1S(C)(=O)=O, C9H17NO2S:

Rotational constants (GHz): 1.053, 0.588, 0.448

30
C=C[C@@H]1CNCCC[C@@H]1S(C)(=O)=O C9H17NO2S
H 0.216 -0.520 3.043
O 1.041 -2.934 0.627
C -1.275 0.259 0.759
S 0.086 -2.079 1.276
H 0.008 2.557 -2.007
C 0.067 0.517 -1.964
H 1.656 1.230 0.189
H -0.774 0.023 -2.468
H 1.199 -1.988 3.283
H -1.159 -1.473 -0.481
C -0.458 -0.848 0.085
H -2.696 0.085 -0.831
O -1.105 -2.649 1.845
H -2.342 2.057 -2.006
H -1.807 2.951 -0.585
C -2.280 0.883 -0.213
H -0.617 1.025 1.173
H -1.830 -0.191 1.583
N -0.308 1.811 -1.408
H 3.249 -1.252 -0.654
C 3.055 -0.275 -0.233
C 0.650 -0.415 -0.887
C 0.911 -1.213 2.576
C -1.720 1.995 -1.103
H 0.843 0.671 -2.714
H 1.785 -0.707 2.180
H 3.888 0.254 0.210
C 1.831 0.252 -0.243
H 1.003 -1.322 -1.380
H -3.119 1.295 0.347